Computed geometry (isolated molecules, Å, at the energy minimum):

36
C16H15N3O2
C -1.7097 -0.0983 0.0058
H -0.0888 -0.9859 2.0303
C 2.1920 -0.2593 -3.1154
O 1.8869 0.7749 4.7461
H 1.2400 0.2386 -0.6273
H 2.2990 -2.6635 -2.0826
H -0.2866 -1.5131 -4.2132
H -0.1982 0.2265 -3.9375
H -0.9909 3.8487 2.3937
C 1.0176 -0.9135 -2.5634
C -0.2973 0.0724 2.0782
C 0.7758 -1.9409 -0.6326
C -1.3920 -0.7782 -2.4495
H -2.3088 -0.3566 -2.8590
C 0.5921 3.0111 4.2667
H 0.6469 -3.1036 -2.5450
C 0.0561 2.1834 3.2262
N 3.1296 0.2670 -3.5443
C -0.2312 -0.7450 -3.4430
C 1.2577 -2.3572 -2.0399
O 1.1437 -1.1210 4.0000
C 0.2876 0.8132 3.0908
H -2.0177 2.5519 0.5634
H -0.8086 1.0708 -1.5444
H -2.7157 0.2635 -0.2145
C 0.5853 -0.4800 -1.1138
C -1.3678 2.0559 1.2720
N 1.1744 0.1008 4.0228
C -0.8552 0.0147 -1.2561
H -1.6093 -1.8054 -2.1441
H -0.1385 -2.4363 -0.3100
C -0.7917 2.7919 2.2954
H 1.5226 -2.0551 0.1490
H -1.8031 -1.1467 0.2932
C -1.1300 0.6870 1.1474
N 0.9338 3.7874 5.0547
SMILES: N#Cc1ccc(C[C@@H]2CC[C@]3(C#N)CC[C@H]23)cc1[N+](=O)[O-]

25
C11H11NOS
H 3.0400 -2.0235 1.1385
C -2.5102 0.2156 -0.4996
C 1.0454 0.7030 0.7822
H 0.1729 2.4443 1.7032
C 1.0518 2.1713 1.1214
H -1.3760 1.7277 0.5092
H -3.3030 0.9158 -0.7668
S -1.1997 -2.1132 -1.1470
C 0.0314 -1.2287 -0.2573
C -0.0332 0.1310 0.0824
H -1.9895 -0.3161 -2.5245
C 1.1501 -1.9901 0.1396
C -2.3426 -0.7976 -1.6128
H -0.9862 1.5691 -1.1736
C 2.1971 -1.4137 0.8483
H 1.9302 2.3924 1.7320
C 2.1440 -0.0648 1.1574
H 1.7835 2.7897 -0.5674
N 1.3028 -4.5114 -0.4429
O 1.0171 3.0028 -0.0306
H 2.9590 0.3978 1.6973
H -2.8141 -0.2952 0.4156
C 1.2263 -3.3835 -0.1891
C -1.2221 0.9905 -0.2780
H -3.2748 -1.3134 -1.8374
SMILES: N#Cc1ccc(CO)c2c1SCCC2